Computed enthalpies of homolysis (isolated molecules, 298.15 K, ±0.019 eV)

[N-]=[N+]=NC[N+](=O)[O-]

bond: radicals formed | enthalpy of homolysis (eV)
C-N: [N]=[N+]=[N-] + [CH2][N+](=O)[O-] | 3.036
C-H: [N-]=[N+]=N[CH][N+](=O)[O-] + hydrogen atom, [H] | 3.779
C-N: [CH2]N=[N+]=[N-] + O=[N+][O-] | 2.186

CC(=O)CO

C-C: methyl radical, [CH3] + O=[C]CO | 3.792
C-C: acetyl radical, C[C]=O + [CH2]O | 3.571
C-O: [CH2]C(C)=O + hydroxyl radical, [OH] | 3.918
C-H: [CH2]C(=O)CO + hydrogen atom, [H] | 4.181
C-H: CC(=O)[CH]O + hydrogen atom, [H] | 3.507
O-H: CC(=O)C[O] + hydrogen atom, [H] | 4.673

OCc1coc(CO)n1

C-O: hydroxyl radical, [OH] + [CH2]c1coc(CO)n1 | 3.559
C-C: [CH2]O + OCc1n[c]co1 | 4.662
C-C: OCc1co[c]n1 + [CH2]O | 4.694
C-O: [CH2]c1nc(CO)co1 + hydroxyl radical, [OH] | 3.507
O-H: [O]Cc1coc(CO)n1 + hydrogen atom, [H] | 4.587
C-H: O[CH]c1coc(CO)n1 + hydrogen atom, [H] | 3.652
C-H: OCc1[c]oc(CO)n1 + hydrogen atom, [H] | 5.292
C-H: O[CH]c1nc(CO)co1 + hydrogen atom, [H] | 3.542
O-H: [O]Cc1nc(CO)co1 + hydrogen atom, [H] | 4.667